Computed enthalpies of isomers (gas phase, 298.15 K, machine-learned potential, ±1 kJ/mol):

C15H22OSi:

| isomer | ΔH relative to the lowest isomer listed (kJ/mol) |
| --- | --- |
| C[Si](C)(C)[C@@H]1C=CCC[C@@H]1Oc1ccccc1 | 0 |
| C[Si](C)(C)[C@@H]1C=CCC[C@H]1Oc1ccccc1 | 2 |

C8H10OS2:

| isomer | ΔH relative to the lowest isomer listed (kJ/mol) |
| --- | --- |
| CS/C=C(\O)Cc1cccs1 | 0 |
| CS/C=C(/O)Cc1cccs1 | 17 |